**Proton affinities (computed, isolated molecules, 298.15 K, ±0.5 kcal/mol)**

**ClC1CCCCNC1**

ion formed: atom | proton affinity (kcal/mol)
- ClC1CCCC[NH2+]C1: N | 226.7

**O=S(=O)(O)CC1CO1**

- O=S(=O)(O)CC1C[OH+]1: O | 190.0
- O=S(O)(=[OH+])CC1CO1: O | 188.0